# Reaction energies, computed (isolated molecules, 298.15 K, ±2 kJ/mol)

{"reaction": "CP(C)CC=CCCO + C=CC=C -> CP(C)CC1CC=CCC1CCO", "type": "Diels-Alder reaction with 1,3-butadiene", "heat_of_reaction_kj_per_mol": -147, "gibbs_energy_of_reaction_kj_per_mol": -85}
{"reaction": "CP(C)CC=CCCO -> CP(C)CC=CCC=O + [H][H]", "type": "loss of hydrogen from the alcohol", "heat_of_reaction_kj_per_mol": 76, "gibbs_energy_of_reaction_kj_per_mol": 38}
{"reaction": "CP(C)CC=CF + C -> CC=CF + CP(C)C", "type": "exchange of groups with methane", "heat_of_reaction_kj_per_mol": 10, "gibbs_energy_of_reaction_kj_per_mol": 4}
{"reaction": "CP(C)CC=CF + Br -> CP(C)CC(Br)CF", "type": "addition of hydrogen bromide to the C=C bond", "heat_of_reaction_kj_per_mol": -64, "gibbs_energy_of_reaction_kj_per_mol": -17}
{"reaction": "CS(=O)(=O)C=CCC=O + [H][H] -> CS(=O)(=O)CCCC=O", "type": "hydrogenation of the C=C bond", "heat_of_reaction_kj_per_mol": -139, "gibbs_energy_of_reaction_kj_per_mol": -100}
{"reaction": "CS(=O)(=O)C=CCC=O + C#N -> CS(=O)(=O)C=CCC(O)C#N", "type": "addition of hydrogen cyanide to the carbonyl group", "heat_of_reaction_kj_per_mol": -58, "gibbs_energy_of_reaction_kj_per_mol": -6}
{"reaction": "CS(=O)(=O)C=CCCN + Cl -> CS(=O)(=O)C(Cl)CCCN", "type": "addition of hydrogen chloride to the C=C bond", "heat_of_reaction_kj_per_mol": -52, "gibbs_energy_of_reaction_kj_per_mol": -7}
{"reaction": "CS(=O)(=O)C=CCCN + ClCl -> CS(=O)(=O)C=CCC(N)Cl + Cl", "type": "chlorination of a saturated carbon", "heat_of_reaction_kj_per_mol": -146, "gibbs_energy_of_reaction_kj_per_mol": -142}